Calculated positions (Å), a relaxed molecule. Atoms in the order of the SMILES, hydrogens last

atom	x (Å)	y (Å)	z (Å)
C1	1.895	-2.002	2.587
O2	1.829	-1.246	1.370
P3	0.482	-1.266	0.549
O4	-0.746	-1.068	1.326
O5	0.534	-2.676	-0.183
C6	-0.677	-3.415	-0.389
C7	0.859	-0.048	-0.722
C8	-0.125	-0.108	-1.898
C9	-1.495	0.459	-1.539
C10	-1.375	1.885	-1.010
C11	-0.443	1.927	0.200
C12	-0.321	3.330	0.739
F13	0.463	3.381	1.825
F14	0.206	4.178	-0.159
F15	-1.511	3.832	1.092
C16	0.941	1.373	-0.147
H17	2.815	-1.711	3.081
H18	1.919	-3.067	2.361
H19	1.039	-1.773	3.218
H20	-0.377	-4.396	-0.744
H21	-1.301	-2.929	-1.137
H22	-1.232	-3.499	0.540
H23	1.852	-0.336	-1.077
H24	-0.210	-1.131	-2.267
H25	0.303	0.483	-2.713
H26	-2.137	0.447	-2.421
H27	-1.968	-0.165	-0.779
H28	-2.356	2.271	-0.736
H29	-0.975	2.535	-1.793
H30	-0.876	1.331	1.006
H31	1.398	2.016	-0.904
H32	1.588	1.390	0.729

SMILES: COP(=O)(OC)[C@H]1CCC[C@H](C(F)(F)F)C1